Calculated conformers (isolated molecules, atoms numbered as in the SMILES, hydrogens last, ±0.4 kJ/mol):

**C#CB(O)O**

conformer: shape | relative energy (kJ/mol)
- 1: C2-B3-O4-H7 0°; C2-B3-O5-H8 -180° | 0.0
- 2: C2-B3-O4-H7 0°; C2-B3-O5-H8 0° | 2.2
- 3: C2-B3-O4-H7 -180°; C2-B3-O5-H8 -180° | 16.8

**C#CCO**

conformer: shape; relative energy (kJ/mol)
- 1: C2-C3-O4-H8 -50°; 0.0
- 2: C2-C3-O4-H8 -180°; 6.8

**C#CNC(C)=O**

- 1: C2-N3-C4-C5 -1°; 0.0
- 2: C2-N3-C4-C5 -178°; 9.3

**C#COC(C)=O**

- 1: C2-O3-C4-C5 180°; 0.0
- 2: C2-O3-C4-C5 -1°; 9.5

**C#CC#CCC(C)C**

- 1: C4-C5-C6-C7 62°; 0.0
- 2: C4-C5-C6-C7 -62°; 0.2

**C#CC#CCCC#C**

- 1: C4-C5-C6-C7 -180°; 0.0
- 2: C4-C5-C6-C7 -64°; 2.8